Calculated proton affinities (gas phase, 298.15 K, machine-learned potential, ±2 kJ/mol)

NCCN=CCC(N)=O:

ion formed	atom	proton affinity (kJ/mol)
NC(=O)CC=NCC[NH3+]	N	982
NCC[NH+]=CCC(N)=O	N	980

CSCOC=Cc1ccc(F)cc1:

ion formed	atom	proton affinity (kJ/mol)
C[SH+]COC=Cc1ccc(F)cc1	S	827
CSC[OH+]C=Cc1ccc(F)cc1	O	801

C#CCC=COCC(=C)OC(F)(F)F:

ion formed	atom	proton affinity (kJ/mol)
C#CCC=C[OH+]CC(=C)OC(F)(F)F	O	817
C#CCC=COCC(=C)[OH+]C(F)(F)F	O	763

C=C(C)C=Cc1cccc(CC(=O)O)c1:

ion formed	atom	proton affinity (kJ/mol)
C=C(C)C=Cc1cccc(CC(O)=[OH+])c1	O	840

C#CCOC(=O)C(C)N:

ion formed	atom	proton affinity (kJ/mol)
C#CCOC(=O)C(C)[NH3+]	N	916
C#CCOC(=[OH+])C(C)N	O	879

O=C1C=C(B(O)O)C(=O)O1:

ion formed	atom	proton affinity (kJ/mol)
O=C1C=C(B(O)O)C(=[OH+])O1	O	790
O=C1OC(=[OH+])C=C1B(O)O	O	774

C=Cc1nc(-c2ccccc2)cs1:

ion formed	atom	proton affinity (kJ/mol)
C=Cc1[nH+]c(-c2ccccc2)cs1	N	938

COCN=C=O:

ion formed	atom	proton affinity (kJ/mol)
COC[NH+]=C=O	N	778
C[OH+]CN=C=O	O	765
COCN=C=[OH+]	O	718

N=C(CS)C(F)F:

ion formed	atom	proton affinity (kJ/mol)
[NH2+]=C(CS)C(F)F	N	866

NCS(=O)(=O)NCc1ccccc1:

ion formed	atom	proton affinity (kJ/mol)
[NH3+]CS(=O)(=O)NCc1ccccc1	N	909
NCS(=O)(=[OH+])NCc1ccccc1	O	843